# Tautomeric equilibria (calculated, isolated molecules, 298.15 K, machine-learned potential, ±1.7 kJ/mol)

tautomer A,tautomer B,ΔH (A to B) (kJ/mol),ΔG (A to B) (kJ/mol)
O=CC1CCCCC1Br,OC=C1CCCCC1Br,26.4,25.8
CC(O)=CC1CO1,CC(=O)CC1CO1,-23.5,-26.2
CC(O)=CC1CO1,C=C(O)CC1CO1,15.9,17.9
NC(=O)C1C=CC(C(N)=O)C=C1,NC(=O)C1C=CC(=C(N)O)C=C1,67.0,64.1
NC(=O)C1C=CC(C(N)=O)C=C1,NC(O)=c1ccc(=C(N)O)cc1,120.9,118.5
NC(=O)C1C=CC(C(N)=O)C=C1,N=C(O)C1C=CC(C(=N)O)C=C1,109.9,112.6
NC(=O)C1C=CC(C(N)=O)C=C1,N=C(O)C1C=CC(C(N)=O)C=C1,57.5,58.2
NC(=O)C=CC1CCC1,N=C(O)C=CC1CCC1,44.7,48.2
CS(=O)CC(=O)C=CO,CS(=O)CC(O)=CC=O,2.8,3.2
CS(=O)CC(=O)C=CO,CS(=O)C=C(O)CC=O,31.8,28.6
CS(=O)CC(=O)C=CO,CS(=O)CC(=O)CC=O,13.0,9.6
CS(=O)CC(=O)C=CO,CS(=O)C=C(O)C=CO,48.2,47.6
COC(=O)C1CC(C(F)(F)F)CCC1=O,COC(=O)C1CC(C(F)(F)F)CC=C1O,30.9,32.6
COC(=O)C1CC(C(F)(F)F)CCC1=O,COC(O)=C1CC(C(F)(F)F)CC=C1O,111.4,111.1
COC(=O)C1CC(C(F)(F)F)CCC1=O,COC(=O)C1=C(O)CCC(C(F)(F)F)C1,-16.9,-14.2